**Reaction thermochemistry, computed (isolated molecules, 298.15 K, machine-learned potential, ±0.7 kcal/mol)**

| reaction | ΔH (kcal/mol) | ΔG (kcal/mol) |
| --- | --- | --- |
| CCc1cccc(NC(=O)CC(=O)OC)c1 + chlorine (ClCl) -> COC(=O)CC(=O)Nc1cccc(C(C)Cl)c1 + hydrogen chloride (Cl) | -30.3 | -29.2 |
| CCc1cccc(NC(=O)CC(=O)OC)c1 + nitric acid (O[N+](=O)[O-]) -> CCc1cccc(NC(=O)CC(=O)OC)c1[N+](=O)[O-] + water (O) | -26.2 | -23.9 |
| CCc1cccc(NC(=O)CC(=O)OC)c1 + water (O) -> CCc1cccc(NC(=O)CC(=O)O)c1 + methanol (CO) | 5.4 | 3.9 |
| CCc1cccc(NC(=O)CC(=O)OC)c1 + chlorine (ClCl) -> CCc1ccc(Cl)c(NC(=O)CC(=O)OC)c1 + hydrogen chloride (Cl) | -29.5 | -28.7 |
| CN=C(CSC)OC + hydrogen ([H][H]) -> CNC(CSC)OC | -12.8 | -4.1 |
| CN=C(CSC)OC + hydrogen peroxide (OO) -> CN=C(CS(C)=O)OC + water (O) | -52.1 | -50.2 |
| CN=C(CSC)OC + methane (C) -> CCSC + CN=COC | 5.7 | 3.9 |
| CN=C(CSC)OC + methane (C) -> CN=C(C)OC + dimethyl sulfide (CSC) | 2.1 | 0.0 |